**Conformers, calculated (isolated molecules, atoms numbered as in the SMILES, hydrogens last, ±0.4 kJ/mol)**

C[C@H](c1nncs1)[C@]12CCCS[C@@H]1CCNNC2:

conformer: shape | ΔE (kJ/mol)
1: C1-C2-C3-N4 142°; C1-C2-C8-C9 85°; C2 on C8 axial; C18 on C8 equatorial; C14 on C13 equatorial | 0.0
2: C1-C2-C3-N4 131°; C1-C2-C8-C9 -59°; C2 on C8 axial; C18 on C8 equatorial; C14 on C13 equatorial | 1.4
3: C1-C2-C3-N4 -53°; C1-C2-C8-C9 -41°; C2 on C8 axial; C18 on C8 equatorial; C14 on C13 equatorial | 2.3
4: C1-C2-C3-N4 -59°; C1-C2-C8-C9 72°; C2 on C8 axial; C18 on C8 equatorial; C14 on C13 equatorial | 3.5
5: C1-C2-C3-N4 -50°; C1-C2-C8-C9 60° | 5.4

C[C@H](c1nncs1)[C@@]12CCCS[C@H]1CCNNC2:

1: C1-C2-C3-N4 -62°; C1-C2-C8-C9 173°; C2 on C8 axial; C18 on C8 equatorial; C14 on C13 equatorial | 0.0
2: C1-C2-C3-N4 133°; C1-C2-C8-C9 39°; C2 on C8 axial; C18 on C8 equatorial; C14 on C13 equatorial | 1.7
3: C1-C2-C3-N4 146°; C1-C2-C8-C9 -171°; C2 on C8 axial; C18 on C8 equatorial; C14 on C13 equatorial | 1.8
4: C1-C2-C3-N4 125°; C1-C2-C8-C9 57° | 2.7
5: C1-C2-C3-N4 136°; C1-C2-C8-C9 -171°; C2 on C8 axial; C18 on C8 equatorial; C14 on C13 equatorial | 12.2

C[C@H](c1nncs1)[C@@]12CCCS[C@@H]1CCNNC2:

1: C1-C2-C3-N4 149°; C1-C2-C8-C9 -167°; C2 on C8 axial; C18 on C8 equatorial; C14 on C13 axial | 0.0
2: C1-C2-C3-N4 -52°; C1-C2-C8-C9 169°; C2 on C8 axial; C18 on C8 equatorial; C14 on C13 axial | 2.3
3: C1-C2-C3-N4 -81°; C1-C2-C8-C9 52° | 9.0
4: C1-C2-C3-N4 146°; C1-C2-C8-C9 70° | 9.6
5: C1-C2-C3-N4 145°; C1-C2-C8-C9 33°; C2 on C8 axial; C18 on C8 equatorial; C14 on C13 axial | 14.5

C#Cc1cccc2c1C[C@H](P(C)C)C2:

conformer: shape; ΔE (kJ/mol)
1: C9-C10-P11-C12 171°; 0.0
2: C9-C10-P11-C12 -44°; 3.1
3: C9-C10-P11-C12 72°; 3.9
4: C9-C10-P11-C12 -176°; 4.2
5: C9-C10-P11-C12 -73°; 5.7

CCc1nc(N)cnc1OC[C@H](C(C)=O)C(C)C:

conformer: shape | ΔE (kJ/mol)
1: C1-C2-C3-N4 -100°; N4-C5-N6-H24 -152°; N8-C9-O10-C11 8°; C9-O10-C11-C12 176°; O10-C11-C12-C13 -53° | 0.0
2: C1-C2-C3-N4 -101°; N4-C5-N6-H24 -151°; N8-C9-O10-C11 3°; C9-O10-C11-C12 177°; O10-C11-C12-C13 79° | 5.4
3: C1-C2-C3-N4 0°; N4-C5-N6-H24 -151°; N8-C9-O10-C11 -8°; C9-O10-C11-C12 -91°; O10-C11-C12-C13 73° | 6.1
4: C1-C2-C3-N4 -93°; N4-C5-N6-H24 -151°; N8-C9-O10-C11 -3°; C9-O10-C11-C12 -175°; O10-C11-C12-C13 48° | 6.7
5: C1-C2-C3-N4 -1°; N4-C5-N6-H24 -21°; N8-C9-O10-C11 2°; C9-O10-C11-C12 178°; O10-C11-C12-C13 78° | 8.2

O=C(Nc1csc(C(F)F)n1)c1cnncn1:

1: O1-C2-N3-C4 1°; C2-N3-C4-C5 0°; S6-C7-C8-F9 58°; O1-C2-C12-C13 0° | 0.0
2: O1-C2-N3-C4 1°; C2-N3-C4-C5 -1°; S6-C7-C8-F9 -78°; O1-C2-C12-C13 0° | 0.0
3: O1-C2-N3-C4 -6°; C2-N3-C4-C5 121°; S6-C7-C8-F9 -32°; O1-C2-C12-C13 0° | 27.7
4: O1-C2-N3-C4 0°; C2-N3-C4-C5 -180°; S6-C7-C8-F9 -58°; O1-C2-C12-C13 0°; hydrogen bond N3-H···N17 2.14 Å | 31.9